## Bond dissociation enthalpies (calculated, gas phase, 298.15 K, from a machine-learned potential, ±2 kJ/mol)

### Fc1ccc(C(Br)CCC(F)(F)F)cc1

bond	radicals formed	bond dissociation enthalpy (kJ/mol)
C-F	F[C](F)CCC(Br)c1ccc(F)cc1 + fluorine atom, [F]	533
C-F	fluorine atom, [F] + FC(F)(F)CCC(Br)c1cc[c]cc1	530
C-H	Fc1[c]cc(C(Br)CCC(F)(F)F)cc1 + hydrogen atom, [H]	484
C-H	Fc1c[c]c(C(Br)CCC(F)(F)F)cc1 + hydrogen atom, [H]	474
C-H	Fc1ccc(C(Br)C[CH]C(F)(F)F)cc1 + hydrogen atom, [H]	429
C-C	Fc1cc[c]cc1 + FC(F)(F)CC[CH]Br	428
C-C	[CH2]CC(Br)c1ccc(F)cc1 + F[C](F)F	423
C-H	Fc1ccc(C(Br)[CH]CC(F)(F)F)cc1 + hydrogen atom, [H]	407
C-C	[CH2]C(Br)c1ccc(F)cc1 + [CH2]C(F)(F)F	380
C-H	Fc1ccc([C](Br)CCC(F)(F)F)cc1 + hydrogen atom, [H]	368
C-C	Fc1ccc([CH]Br)cc1 + [CH2]CC(F)(F)F	329
C-Br	Fc1ccc([CH]CCC(F)(F)F)cc1 + bromine atom, [Br]	247

### Fc1ccc(C(Br)CCc2ccc(Cl)cc2)cc1

bond	radicals formed	bond dissociation enthalpy (kJ/mol)
C-F	fluorine atom, [F] + Clc1ccc(CCC(Br)c2cc[c]cc2)cc1	530
C-H	Fc1[c]cc(C(Br)CCc2ccc(Cl)cc2)cc1 + hydrogen atom, [H]	482
C-H	Fc1ccc(C(Br)CCc2c[c]c(Cl)cc2)cc1 + hydrogen atom, [H]	479
C-H	Fc1ccc(C(Br)CCc2[c]cc(Cl)cc2)cc1 + hydrogen atom, [H]	473
C-H	Fc1c[c]c(C(Br)CCc2ccc(Cl)cc2)cc1 + hydrogen atom, [H]	473
C-C	[CH2]CC(Br)c1ccc(F)cc1 + Clc1cc[c]cc1	439
C-C	Fc1cc[c]cc1 + Clc1ccc(CC[CH]Br)cc1	430
C-Cl	Fc1ccc(C(Br)CCc2cc[c]cc2)cc1 + chlorine atom, [Cl]	406
C-H	Fc1ccc(C(Br)[CH]Cc2ccc(Cl)cc2)cc1 + hydrogen atom, [H]	403
C-H	Fc1ccc(C(Br)C[CH]c2ccc(Cl)cc2)cc1 + hydrogen atom, [H]	374
C-H	Fc1ccc([C](Br)CCc2ccc(Cl)cc2)cc1 + hydrogen atom, [H]	364
C-C	Fc1ccc([CH]Br)cc1 + [CH2]Cc1ccc(Cl)cc1	336
C-C	[CH2]C(Br)c1ccc(F)cc1 + [CH2]c1ccc(Cl)cc1	321
C-Br	Fc1ccc([CH]CCc2ccc(Cl)cc2)cc1 + bromine atom, [Br]	252

### Fc1ccc(C(Br)CCc2cccs2)cc1

bond	radicals formed	bond dissociation enthalpy (kJ/mol)
C-F	fluorine atom, [F] + BrC(CCc1cccs1)c1cc[c]cc1	530
C-H	Fc1ccc(C(Br)CCc2cc[c]s2)cc1 + hydrogen atom, [H]	492
C-H	Fc1ccc(C(Br)CCc2[c]ccs2)cc1 + hydrogen atom, [H]	484
C-H	Fc1ccc(C(Br)CCc2c[c]cs2)cc1 + hydrogen atom, [H]	483
C-H	Fc1[c]cc(C(Br)CCc2cccs2)cc1 + hydrogen atom, [H]	482
C-H	Fc1c[c]c(C(Br)CCc2cccs2)cc1 + hydrogen atom, [H]	473
C-C	[CH2]CC(Br)c1ccc(F)cc1 + [c]1cccs1	459
C-C	Fc1cc[c]cc1 + Br[CH]CCc1cccs1	432
C-H	Fc1ccc(C(Br)[CH]Cc2cccs2)cc1 + hydrogen atom, [H]	407
C-H	Fc1ccc([C](Br)CCc2cccs2)cc1 + hydrogen atom, [H]	373
C-H	Fc1ccc(C(Br)C[CH]c2cccs2)cc1 + hydrogen atom, [H]	361
C-C	Fc1ccc([CH]Br)cc1 + [CH2]Cc1cccs1	337
C-C	[CH2]C(Br)c1ccc(F)cc1 + [CH2]c1cccs1	313
C-Br	Fc1ccc([CH]CCc2cccs2)cc1 + bromine atom, [Br]	250

### N#CC(Br)CCC1CO1

bond	radicals formed	bond dissociation enthalpy (kJ/mol)
C-C	[C]#N + Br[CH]CCC1CO1	481
C-H	N#CC(Br)CCC1[CH]O1 + hydrogen atom, [H]	437
C-H	N#CC(Br)CC[C]1CO1 + hydrogen atom, [H]	431
C-H	N#CC(Br)C[CH]C1CO1 + hydrogen atom, [H]	409
C-H	N#CC(Br)[CH]CC1CO1 + hydrogen atom, [H]	408
C-C	[CH2]CC(Br)C#N + [CH]1CO1	407
C-H	N#C[C](Br)CCC1CO1 + hydrogen atom, [H]	380
C-C	[CH2]C(Br)C#N + [CH2]C1CO1	368
C-C	N#C[CH]Br + [CH2]CC1CO1	350
C-Br	N#C[CH]CCC1CO1 + bromine atom, [Br]	247

### N#CCC(Br)CCC1CC1

bond	radicals formed	bond dissociation enthalpy (kJ/mol)
C-C	[C]#N + [CH2]C(Br)CCC1CC1	493
C-H	N#CCC(Br)CCC1[CH]C1 + hydrogen atom, [H]	455
C-H	N#CCC(Br)CC[C]1CC1 + hydrogen atom, [H]	445
C-C	[CH2]CC(Br)CC#N + [CH]1CC1	416
C-H	N#CC[C](Br)CCC1CC1 + hydrogen atom, [H]	411
C-H	N#CCC(Br)[CH]CC1CC1 + hydrogen atom, [H]	408
C-H	N#CCC(Br)C[CH]C1CC1 + hydrogen atom, [H]	408
C-H	N#C[CH]C(Br)CCC1CC1 + hydrogen atom, [H]	390
C-C	N#CC[CH]Br + [CH2]CC1CC1	384
C-C	[CH2]C(Br)CC#N + [CH2]C1CC1	361
C-C	[CH2]C#N + Br[CH]CCC1CC1	343
C-Br	N#CC[CH]CCC1CC1 + bromine atom, [Br]	298

### N#CCCC(Br)CCl

bond	radicals formed	bond dissociation enthalpy (kJ/mol)
C-C	[C]#N + [CH2]CC(Br)CCl	505
C-H	N#CC[CH]C(Br)CCl + hydrogen atom, [H]	414
C-H	N#CCC[C](Br)CCl + hydrogen atom, [H]	406
C-H	N#CCCC(Br)[CH]Cl + hydrogen atom, [H]	403
C-H	N#C[CH]CC(Br)CCl + hydrogen atom, [H]	393
C-C	[CH2]CC#N + ClC[CH]Br	378
C-C	N#CCC[CH]Br + [CH2]Cl	368
C-Cl	[CH2]C(Br)CCC#N + chlorine atom, [Cl]	343
C-C	[CH2]C#N + [CH2]C(Br)CCl	341
C-Br	N#CCC[CH]CCl + bromine atom, [Br]	291

### N#Cc1ccc(CCC(Br)C(N)=O)cc1

bond	radicals formed	bond dissociation enthalpy (kJ/mol)
C-C	[C]#N + NC(=O)C(Br)CCc1cc[c]cc1	561
C-H	N#Cc1[c]cc(CCC(Br)C(N)=O)cc1 + hydrogen atom, [H]	478
N-H	N#Cc1ccc(CCC(Br)C([NH])=O)cc1 + hydrogen atom, [H]	475
C-H	N#Cc1c[c]c(CCC(Br)C(N)=O)cc1 + hydrogen atom, [H]	475
C-C	N#Cc1cc[c]cc1 + [CH2]CC(Br)C(N)=O	439
C-N	N#Cc1ccc(CCC(Br)[C]=O)cc1 + amino radical, [NH2]	420
C-H	N#Cc1ccc(C[CH]C(Br)C(N)=O)cc1 + hydrogen atom, [H]	408
C-H	N#Cc1ccc(CC[C](Br)C(N)=O)cc1 + hydrogen atom, [H]	381
C-H	N#Cc1ccc([CH]CC(Br)C(N)=O)cc1 + hydrogen atom, [H]	366
C-C	[CH2]Cc1ccc(C#N)cc1 + NC(=O)[CH]Br	359
C-C	N#Cc1ccc(CC[CH]Br)cc1 + N[C]=O	357
C-C	[CH2]c1ccc(C#N)cc1 + [CH2]C(Br)C(N)=O	321
C-Br	N#Cc1ccc(CC[CH]C(N)=O)cc1 + bromine atom, [Br]	271

### N#Cc1ccc(CCC(Br)C=O)cc1

bond	radicals formed	bond dissociation enthalpy (kJ/mol)
C-C	[C]#N + O=CC(Br)CCc1cc[c]cc1	560
C-H	N#Cc1[c]cc(CCC(Br)C=O)cc1 + hydrogen atom, [H]	479
C-H	N#Cc1c[c]c(CCC(Br)C=O)cc1 + hydrogen atom, [H]	474
C-C	N#Cc1cc[c]cc1 + [CH2]CC(Br)C=O	438
C-H	N#Cc1ccc(C[CH]C(Br)C=O)cc1 + hydrogen atom, [H]	405
C-H	N#Cc1ccc(CCC(Br)[C]=O)cc1 + hydrogen atom, [H]	379
C-H	N#Cc1ccc([CH]CC(Br)C=O)cc1 + hydrogen atom, [H]	369
C-H	N#Cc1ccc(CC[C](Br)C=O)cc1 + hydrogen atom, [H]	367
C-C	[CH2]Cc1ccc(C#N)cc1 + O=C[CH]Br	347
C-C	N#Cc1ccc(CC[CH]Br)cc1 + formyl radical, [CH]=O	340
C-C	[CH2]c1ccc(C#N)cc1 + [CH2]C(Br)C=O	318
C-Br	N#Cc1ccc(CC[CH]C=O)cc1 + bromine atom, [Br]	256